## Calculated electron affinities of radicals (gas phase, 298.15 K, from a machine-learned potential, ±2 kJ/mol)

radical: anion; electron affinity (kJ/mol)
- [NH]C(=O)C1CCC1c1cccs1: [NH-]C(=O)C1CCC1c1cccs1; 298
- NC(=O)[C]1CCC1c1cccs1: NC(=O)[C-]1CCC1c1cccs1; 157
- [NH]C1CCC1: [NH-]C1CCC1; 86